Relaxed molecules, calculated positions (Å). Atoms in the order of the SMILES, hydrogens last

## C=C(C)CC[C@H](Cl)CCl

atom x y z
C1 2.019 -0.522 1.244
C2 1.715 -0.656 -0.049
C3 2.685 -1.247 -1.029
C4 0.401 -0.234 -0.647
C5 -0.602 0.357 0.327
C6 -1.932 0.694 -0.318
Cl7 -1.724 2.011 -1.527
C8 -2.976 1.193 0.660
Cl9 -3.447 -0.108 1.788
H10 2.982 -0.841 1.617
H11 1.331 -0.098 1.959
H12 2.912 -0.535 -1.824
H13 3.616 -1.531 -0.544
H14 2.259 -2.131 -1.506
H15 -0.046 -1.104 -1.141
H16 0.601 0.484 -1.447
H17 -0.201 1.261 0.791
H18 -0.806 -0.359 1.126
H19 -2.324 -0.156 -0.874
H20 -3.876 1.504 0.141
H21 -2.589 2.018 1.252

## C/C(N)=C/c1ccc(F)cc1

atom x y z
C1 0.472 -0.772 -3.248
C2 0.362 -0.140 -1.896
N3 0.795 1.185 -1.860
C4 -0.148 -0.807 -0.844
C5 -0.294 -0.306 0.528
C6 -0.114 -1.191 1.600
C7 -0.239 -0.773 2.918
C8 -0.553 0.552 3.163
F9 -0.671 0.967 4.437
C10 -0.761 1.456 2.140
C11 -0.635 1.019 0.825
H12 0.076 -1.783 -3.237
H13 1.515 -0.812 -3.570
H14 -0.079 -0.188 -3.988
H15 1.043 1.526 -0.944
H16 1.510 1.392 -2.538
H17 -0.439 -1.835 -1.014
H18 0.134 -2.223 1.392
H19 -0.096 -1.453 3.744
H20 -1.031 2.475 2.373
H21 -0.845 1.711 0.021

## CC(C)(C)C(=O)CC(=O)O

atom x y z
C1 0.771 1.187 1.272
C2 -0.193 0.060 0.891
C3 -1.497 0.207 1.664
C4 0.444 -1.301 1.204
C5 -0.476 0.110 -0.601
O6 -1.616 0.103 -1.032
C7 0.702 0.194 -1.549
C8 0.532 -0.415 -2.938
O9 1.480 -0.818 -3.552
O10 -0.702 -0.430 -3.439
H11 1.732 1.096 0.768
H12 0.956 1.151 2.346
H13 0.347 2.163 1.037
H14 -1.981 1.156 1.441
H15 -2.195 -0.589 1.415
H16 -1.288 0.167 2.733
H17 -0.212 -2.118 0.904
H18 1.406 -1.429 0.709
H19 0.608 -1.376 2.278
H20 0.896 1.260 -1.703
H21 1.607 -0.224 -1.119
H22 -1.321 -0.157 -2.733

## SC1CCCCC1

atom x y z
S1 -2.397 1.784 -0.371
C2 -0.994 0.800 0.236
C3 0.336 1.289 -0.326
C4 1.502 0.475 0.230
C5 1.309 -1.013 -0.041
C6 -0.015 -1.499 0.536
C7 -1.186 -0.691 -0.017
H8 -2.236 1.472 -1.663
H9 -1.010 0.980 1.316
H10 0.460 2.350 -0.109
H11 0.309 1.187 -1.415
H12 1.572 0.638 1.310
H13 2.438 0.826 -0.205
H14 2.139 -1.586 0.376
H15 1.314 -1.184 -1.121
H16 0.009 -1.399 1.626
H17 -0.162 -2.558 0.320
H18 -1.260 -0.852 -1.097
H19 -2.129 -1.019 0.418

## CC[C@](N)(C#N)CC(C)C

atom x y z
C1 -2.604 -1.100 -0.891
C2 -1.571 -0.311 -1.680
C3 -0.176 -0.246 -1.034
N4 0.667 0.570 -1.901
C5 0.323 -1.643 -0.936
N6 0.694 -2.740 -0.906
C7 -0.257 0.395 0.359
C8 1.052 0.867 0.992
C9 0.732 1.549 2.318
C10 2.060 -0.255 1.215
H11 -3.532 -1.165 -1.455
H12 -2.828 -0.627 0.062
H13 -2.260 -2.116 -0.696
H14 -1.889 0.723 -1.815
H15 -1.457 -0.747 -2.674
H16 1.624 0.572 -1.577
H17 0.672 0.186 -2.838
H18 -0.919 1.259 0.256
H19 -0.744 -0.309 1.039
H20 1.496 1.618 0.333
H21 0.293 0.835 3.018
H22 0.025 2.368 2.184
H23 1.635 1.952 2.776
H24 2.406 -0.707 0.286
H25 1.623 -1.053 1.818
H26 2.934 0.126 1.742

## C=CC[C@H](O)C(=O)CC(=O)OC

atom x y z
C1 -1.847 -2.092 -1.098
C2 -0.697 -1.779 -1.695
C3 -0.146 -0.391 -1.782
C4 1.288 -0.289 -1.254
O5 2.151 -1.023 -2.083
C6 1.409 -0.789 0.175
O7 2.255 -1.613 0.452
C8 0.438 -0.308 1.227
C9 0.254 1.187 1.300
O10 0.922 2.010 0.729
O11 -0.758 1.489 2.121
C12 -0.982 2.895 2.297
H13 -2.201 -3.112 -1.059
H14 -2.473 -1.332 -0.648
H15 -0.094 -2.559 -2.145
H16 -0.106 -0.070 -2.825
H17 -0.792 0.313 -1.253
H18 1.577 0.765 -1.239
H19 2.691 -1.565 -1.493
H20 0.778 -0.667 2.197
H21 -0.533 -0.769 1.035
H22 -0.087 3.372 2.687
H23 -1.248 3.354 1.349
H24 -1.799 2.970 3.005

## CC#CCC(=N)OC(F)(F)F

atom x y z
C1 -3.416 -1.077 1.243
C2 -2.132 -1.001 0.553
C3 -1.074 -0.956 -0.024
C4 0.215 -0.862 -0.694
C5 0.974 0.382 -0.307
N6 0.664 1.309 0.478
O7 2.173 0.371 -0.991
C8 3.053 1.400 -0.818
F9 4.093 1.128 -1.591
F10 3.478 1.498 0.430
F11 2.551 2.564 -1.192
H12 -3.522 -2.035 1.747
H13 -3.496 -0.290 1.990
H14 -4.238 -0.965 0.540
H15 0.840 -1.725 -0.457
H16 0.093 -0.858 -1.778
H17 -0.254 1.117 0.871

## SC1=CCC[C@H]1Br

atom x y z
S1 0.237 -2.786 0.386
C2 0.071 -1.085 -0.002
C3 -0.240 -0.575 -1.200
C4 -0.268 0.928 -1.173
C5 0.426 1.262 0.157
C6 0.296 -0.001 1.004
Br7 -1.271 0.082 2.209
H8 -0.344 -2.699 1.591
H9 -0.491 -1.167 -2.067
H10 0.241 1.378 -2.024
H11 -1.302 1.281 -1.191
H12 1.491 1.419 -0.025
H13 0.031 2.144 0.653
H14 1.122 -0.182 1.681